## Reaction thermochemistry, calculated (gas phase, 298.15 K, from a machine-learned potential, ±3 kJ/mol)

reaction: type | heat of reaction (kJ/mol)
O=C(O)c1cnc(F)cn1 + nitric acid, O[N+](=O)[O-] → O=C(O)c1ncc(F)nc1[N+](=O)[O-] + water, O: nitration of the aromatic ring with nitric acid | -75